Effects of one substituent, calculated (isolated molecules, 298.15 K, from a machine-learned potential, ±0.5 kcal/mol):

Bond dissociation enthalpy

substituent: molecule, product, bond dissociation enthalpy (kcal/mol)
diazomethyl: [N-]=[N+]=CCC(=O)NCC1CC1, [N-]=[N+]=C[CH]C(=O)NCC1CC1 + [H], 75.0
amino: NCC(=O)NCC1CC1, N[CH]C(=O)NCC1CC1 + [H], 83.3
vinyl: C=CCC(=O)NCC1CC1, C=C[CH]C(=O)NCC1CC1 + [H], 83.4
hydroxy: O=C(CO)NCC1CC1, O=C([CH]O)NCC1CC1 + [H], 85.0
isopropenyl: C=C(C)CC(=O)NCC1CC1, C=C(C)[CH]C(=O)NCC1CC1 + [H], 88.5
phenyl: O=C(Cc1ccccc1)NCC1CC1, O=C([CH]c1ccccc1)NCC1CC1 + [H], 89.2
methoxy: COCC(=O)NCC1CC1, CO[CH]C(=O)NCC1CC1 + [H], 89.5
tert-butyl: CC(C)(C)CC(=O)NCC1CC1, CC(C)(C)[CH]C(=O)NCC1CC1 + [H], 95.6
nitro: O=C(C[N+](=O)[O-])NCC1CC1, O=C([CH][N+](=O)[O-])NCC1CC1 + [H], 95.9
aminomethyl: NCCC(=O)NCC1CC1, NC[CH]C(=O)NCC1CC1 + [H], 96.6
benzyl: O=C(CCc1ccccc1)NCC1CC1, O=C([CH]Cc1ccccc1)NCC1CC1 + [H], 96.6
methylsulfonyl: CS(=O)(=O)CC(=O)NCC1CC1, CS(=O)(=O)[CH]C(=O)NCC1CC1 + [H], 100.7

substituent: molecule | product | bond dissociation enthalpy (kcal/mol)
4-(trifluoromethyl)phenyl: O=NOCc1ccc(C(F)(F)F)cc1 | [O]N=O + [CH2]c1ccc(C(F)(F)F)cc1 | 46.0
carboxy: O=NOCC(=O)O | [O]N=O + [CH2]C(=O)O | 52.4
H: methyl nitrite, CON=O | [CH3] + [O]N=O | 57.7
trifluoromethyl: O=NOCC(F)(F)F | [O]N=O + [CH2]C(F)(F)F | 58.4
cyanomethyl: N#CCCON=O | [CH2]CC#N + [O]N=O | 59.4
carboxymethyl: O=NOCCC(=O)O | [O]N=O + [CH2]CC(=O)O | 59.5
methyl: CCON=O | [CH2]C + [O]N=O | 60.1
allyl: C=CCCON=O | [CH2]CC=C + [O]N=O | 60.2
hydroxymethyl: O=NOCCO | [O]N=O + [CH2]CO | 60.6
isopropyl: CC(C)CON=O | [CH2]C(C)C + [O]N=O | 60.8
aminomethyl: NCCON=O | [CH2]CN + [O]N=O | 61.0
acetoxy: CC(=O)OCON=O | [CH2]OC(C)=O + [O]N=O | 61.3

Deprotonation enthalpy

substituent: molecule, product, deprotonation enthalpy (kcal/mol)
nitro: CC(C)CNS(=O)(=O)C[N+](=O)[O-], CC(C)C[N-]S(=O)(=O)C[N+](=O)[O-], 333.0
methylsulfonyl: CC(C)CNS(=O)(=O)CS(C)(=O)=O, CC(C)C[N-]S(=O)(=O)CS(C)(=O)=O, 335.1
chloro: CC(C)CNS(=O)(=O)CCl, CC(C)C[N-]S(=O)(=O)CCl, 339.4
hydroxy: CC(C)CNS(=O)(=O)CO, CC(C)C[N-]S(=O)(=O)CO, 340.4
carboxy: CC(C)CNS(=O)(=O)CC(=O)O, CC(C)C[N-]S(=O)(=O)CC(=O)O, 341.3
methoxycarbonyl: COC(=O)CS(=O)(=O)NCC(C)C, COC(=O)CS(=O)(=O)[N-]CC(C)C, 342.6
aminomethyl: CC(C)CNS(=O)(=O)CCN, CC(C)C[N-]S(=O)(=O)CCN, 343.1
methylthio: CSCS(=O)(=O)NCC(C)C, CSCS(=O)(=O)[N-]CC(C)C, 343.5
methoxy: COCS(=O)(=O)NCC(C)C, COCS(=O)(=O)[N-]CC(C)C, 344.4
isopropyl: CC(C)CNS(=O)(=O)CC(C)C, CC(C)C[N-]S(=O)(=O)CC(C)C, 344.7
ethyl: CCCS(=O)(=O)NCC(C)C, CCCS(=O)(=O)[N-]CC(C)C, 346.2
H: CC(C)CNS(C)(=O)=O, CC(C)C[N-]S(C)(=O)=O, 346.3